## Geometry (calculated, isolated molecules, Å, at the energy minimum)

24
C10H11N3
C 0.969 -0.666 -1.004
N 1.265 -2.761 -1.079
H -0.389 2.939 -0.849
N 1.878 -1.597 -0.750
C 0.397 1.352 0.355
H -1.639 -3.375 -2.339
H -1.822 2.812 3.185
C -0.396 2.473 0.128
C -1.193 2.999 1.141
C -0.415 1.283 2.633
C -1.204 2.406 2.396
H 1.132 1.356 -1.649
H -0.941 -4.337 -1.206
H -1.803 3.871 0.947
H -1.153 -0.722 -1.735
H 0.984 -0.118 1.800
N -0.760 -3.677 -1.949
H -0.419 0.815 3.608
H 1.784 -3.618 -1.058
C 0.001 -2.584 -1.519
C 0.377 0.760 1.620
H 2.318 0.845 -0.454
C -0.238 -1.230 -1.485
C 1.267 0.774 -0.736
SMILES: Nc1cc(Cc2ccccc2)n[nH]1

11
C3H4ClN3
C -0.675 -0.061 -0.206
H 2.074 0.601 -1.398
N -2.047 -0.248 -0.323
H -0.244 -0.179 2.002
H -2.317 -0.430 -1.277
N 0.066 0.189 -1.277
H -2.404 -0.959 0.294
N 1.312 0.396 -0.781
C 1.350 0.263 0.555
C 0.081 -0.030 0.990
Cl 2.804 0.458 1.421
SMILES: Nc1cc(Cl)[nH]n1

11
C3H4ClN3
C 0.162 -0.428 0.246
N 0.745 -1.484 0.947
H 0.393 -1.569 1.889
C -0.439 1.302 -0.952
H 1.705 1.032 -0.369
H 1.748 -1.400 0.973
N -1.166 -0.416 -0.001
C 0.686 0.692 -0.362
H -1.830 -1.132 0.223
Cl -0.439 2.753 -1.855
N -1.565 0.650 -0.739
SMILES: Nc1cc(Cl)n[nH]1

25
C9H10BN3O2
C 1.980 0.268 0.752
C -2.131 1.561 -1.086
C 0.759 -0.234 0.295
C -1.583 0.364 -0.654
H 3.896 -0.168 1.603
H -1.194 3.453 -1.129
C 1.520 -2.462 0.874
H -2.070 -0.596 -0.630
H 3.405 -3.684 2.154
O -4.537 1.084 -1.851
H -4.319 0.184 -1.609
C -0.265 0.665 -0.246
H 1.337 -3.528 0.911
C 2.954 -0.576 1.260
N -1.141 2.474 -0.914
H -0.383 -2.033 0.014
N 3.742 -2.811 1.784
H 4.397 -2.379 2.414
H -4.581 3.445 -2.309
N -0.013 1.968 -0.414
H 2.159 1.333 0.704
B -3.515 1.963 -1.652
C 0.549 -1.610 0.365
C 2.736 -1.955 1.330
O -3.702 3.275 -1.963
SMILES: Nc1ccc(-c2cc(B(O)O)[nH]n2)cc1

21
C9H8BrN3
C -1.187 0.563 0.118
H -2.662 -3.437 -1.082
H 1.490 -1.400 -0.513
C 3.028 2.171 1.089
Br 4.707 2.593 1.781
H 0.372 2.960 -0.159
C 1.227 1.108 0.410
C -2.197 -0.313 -0.248
C 0.456 -1.095 -0.426
N 2.217 3.129 0.673
C 2.479 0.884 0.953
H -0.296 -2.966 -1.145
H -1.453 1.538 0.505
H -3.804 -2.281 -0.719
N 1.122 2.452 0.272
H 2.917 -0.054 1.240
H -3.232 -0.006 -0.170
C 0.156 0.190 0.031
C -0.550 -1.977 -0.786
N -2.900 -2.461 -1.123
C -1.892 -1.597 -0.703
SMILES: Nc1ccc(-c2cc(Br)n[nH]2)cc1